## Computed conformers (isolated molecules, atoms numbered as in the SMILES, hydrogens last, ±0.004 eV)

### CSc1cc2ccc([N+](=O)[O-])cc2o1

conformer,shape,ΔE (eV)
1,C1-S2-C3-C4 0°; C7-C8-N9-O10 1°,0.000
2,C1-S2-C3-C4 135°; C7-C8-N9-O10 -2°,0.005
3,C1-S2-C3-C4 -179°; C7-C8-N9-O10 0°,0.032

### CSc1ccc2cc(Br)oc2c1

conformer,shape,ΔE (eV)
1,C1-S2-C3-C4 178°,0.000
2,C1-S2-C3-C4 -64°,0.043